## Reaction energies, computed (gas phase, 298.15 K, machine-learned potential, ±4 kJ/mol)

| reaction | reaction enthalpy (kJ/mol) | ΔG (kJ/mol) | log10 K |
| --- | --- | --- | --- |
| CN(C)c1cccc(C(=O)OC[N+](=O)[O-])c1 + O = CN(C)c1cccc(C(=O)O)c1 + O=[N+]([O-])CO | 1 | -8 | 1.4 |
| CN(C)c1cccc(C(=O)OC[N+](=O)[O-])c1 + ClCl = CN(C)c1cccc(C(=O)OC(Cl)[N+](=O)[O-])c1 + Cl | -98 | -95 | 16.7 |
| CN(C)c1cccc(C(=O)OC[N+](=O)[O-])c1 + C = Cc1cccc(N(C)C)c1 + O=COC[N+](=O)[O-] | 51 | 36 | -6.4 |
| CN(C)c1cccc(C(=O)OC[N+](=O)[O-])c1 + O[N+](=O)[O-] = CN(C)c1ccc([N+](=O)[O-])c(C(=O)OC[N+](=O)[O-])c1 + O | -110 | -105 | 18.4 |
| CN(C)c1cccc(C(=O)OC[N+](=O)[O-])c1 + 3 [H][H] = CN(C)c1cccc(C(=O)OCN)c1 + 2 O | -468 | -454 | 79.6 |
| CN(C)c1cccc(C(=O)OC[N+](=O)[O-])c1 + ClCl = CN(C)c1cc(Cl)cc(C(=O)OC[N+](=O)[O-])c1 + Cl | -122 | -120 | 21.0 |
| CN(C)c1cccc(C(=O)OC[N+](=O)[O-])c1 + ClCl = CN(C)c1ccc(Cl)c(C(=O)OC[N+](=O)[O-])c1 + Cl | -101 | -100 | 17.5 |
| CN(C)c1cccc(C(=O)OC[N+](=O)[O-])c1 + O[N+](=O)[O-] = CN(C)c1cc(C(=O)OC[N+](=O)[O-])ccc1[N+](=O)[O-] + O | -93 | -86 | 15.0 |
| CC(C)c1nc(Br)cc(S(C)(=O)=O)n1 + ClCl = CC(C)(Cl)c1nc(Br)cc(S(C)(=O)=O)n1 + Cl | -124 | -119 | 20.9 |
| CC(C)c1nc(Br)cc(S(C)(=O)=O)n1 + C = CC + CCc1nc(Br)cc(S(C)(=O)=O)n1 | 18 | 13 | -2.3 |
| CC(C)c1nc(Br)cc(S(C)(=O)=O)n1 + O[N+](=O)[O-] = CC(C)c1nc(Br)c([N+](=O)[O-])c(S(C)(=O)=O)n1 + O | -62 | -54 | 9.5 |
| CC(C)c1nc(Br)cc(S(C)(=O)=O)n1 + ClCl = CC(CCl)c1nc(Br)cc(S(C)(=O)=O)n1 + Cl | -121 | -117 | 20.5 |
| CC(C)c1nc(Br)cc(S(C)(=O)=O)n1 + ClCl = CC(C)c1nc(Br)c(Cl)c(S(C)(=O)=O)n1 + Cl | -94 | -90 | 15.8 |
| CC(C)c1nc(Br)cc(S(C)(=O)=O)n1 + Cl = CC(C)c1nc(Cl)cc(S(C)(=O)=O)n1 + Br | 2 | 2 | -0.3 |